**Enthalpies of isomers (calculated, isolated molecules, 298.15 K)**

C11H16N2O2 (±1 kJ/mol):

isomer	relative enthalpy (kJ/mol)
C[C@H]1CO[C@@](N)(COc2cccnc2)C1	0.0
C[C@H]1CO[C@](N)(COc2cccnc2)C1	2.7

C11H13NO2 (±3 kJ/mol):

isomer	relative enthalpy (kJ/mol)
C=Cc1cccc(C(=O)OCCN)c1	0.0
NCOC(=O)c1cccc(C2CC2)c1	10.2
Nc1cccc(C(=O)OCC2CC2)c1	13.0
C=CCOC(=O)c1cccc(CN)c1	16.6

C13H20FN5O3S (±1.4 kJ/mol):

isomer	relative enthalpy (kJ/mol)
C[C@H]1S[C@@](O)(C#N)[C@@](CCO)(Oc2nn[nH]n2)[C@]1(F)C(C)(C)C	0.0
C[C@H]1S[C@](O)(C#N)[C@@](CCO)(Oc2nn[nH]n2)[C@]1(F)C(C)(C)C	13.6
C[C@H]1S[C@](O)(C#N)[C@](CCO)(Oc2nn[nH]n2)[C@@]1(F)C(C)(C)C	18.8
C[C@H]1S[C@@](O)(C#N)[C@](CCO)(Oc2nn[nH]n2)[C@@]1(F)C(C)(C)C	21.3

C7H10O (±0.8 kJ/mol):

isomer	relative enthalpy (kJ/mol)
CC#C/C=C\COC	0.0
CC#C/C=C/COC	0.4

C5H8O3S (±0.8 kJ/mol):

isomer	relative enthalpy (kJ/mol)
CS(=O)(=O)/C=C/CC=O	0.0
CS(=O)(=O)/C=C\CC=O	0.0

C11H9NO2 (±1 kJ/mol):

isomer	relative enthalpy (kJ/mol)
CC(=O)O/C=C\c1ccc(C#N)cc1	0.0
CC(=O)O/C=C/c1ccc(C#N)cc1	0.5

C7H11F3N2O (±2 kJ/mol):

isomer	relative enthalpy (kJ/mol)
NC(=O)[C@H]1C[C@H](C(F)(F)F)CCN1	0.0
N[C@H]1CC[C@@H](C=O)[C@H](C(F)(F)F)N1	100.1
NC[C@@H]1C[C@]2(C(F)(F)F)N[C@]2(O)C1	157.0

C5H7P (±1.2 kJ/mol):

isomer	relative enthalpy (kJ/mol)
CC#C/C=C\P	0.0
C#CC[P@H]C=C	21.9
C#CC/C=C/P	29.7